**Computed geometry of C[C@@](CBr)(CS(=O)(=O)Nc1cccn1CCO)[C@H]1CCC[C@H](S)C1, C16H27BrN2O3S2 (isolated molecules, Å, at the energy minimum)**

Rotational constants (GHz): 0.294, 0.106, 0.098

51
C16H27BrN2O3S2
C 1.415 2.278 -1.325
C 1.128 1.035 -0.470
C 1.041 1.459 0.997
Br -0.370 2.761 1.365
C -0.217 0.495 -0.992
S -0.931 -0.959 -0.253
O -0.457 -2.134 -0.916
O -0.845 -0.839 1.167
N -2.532 -0.873 -0.645
C -3.302 0.255 -0.309
C -3.615 1.367 -1.060
C -4.462 2.175 -0.267
C -4.623 1.531 0.937
N -3.923 0.357 0.911
C -3.871 -0.600 2.001
C -3.156 -0.028 3.219
O -3.132 -0.973 4.273
C 2.336 0.059 -0.621
C 2.493 -1.012 0.466
C 3.784 -1.803 0.262
C 3.834 -2.451 -1.115
C 3.638 -1.427 -2.229
S 5.111 -0.392 -2.533
C 2.365 -0.614 -1.997
H 0.596 2.992 -1.263
H 2.322 2.769 -0.971
H 1.561 2.014 -2.371
H 0.810 0.636 1.658
H 1.966 1.946 1.298
H -0.154 0.271 -2.057
H -0.973 1.268 -0.845
H -2.719 -1.294 -1.543
H -3.274 1.559 -2.064
H -4.899 3.119 -0.540
H -5.182 1.814 1.812
H -4.892 -0.884 2.264
H -3.345 -1.484 1.654
H -2.123 0.185 2.962
H -3.632 0.905 3.533
H -4.017 -1.053 4.634
H 3.217 0.710 -0.551
H 1.647 -1.700 0.448
H 2.516 -0.558 1.457
H 3.870 -2.570 1.032
H 4.645 -1.140 0.391
H 4.770 -2.988 -1.261
H 3.018 -3.177 -1.189
H 3.543 -1.950 -3.182
H 5.234 0.132 -1.310
H 1.524 -1.309 -2.064
H 2.264 0.118 -2.798